Bonds broken and formed, computed (isolated molecules, 298.15 K, bond dissociation enthalpies in kJ/mol, machine-learned potential, ±2 kJ/mol):

C[Si](C)(C)C(O)CC1CCC1 + ClCl (chlorine) -> ClCC1CCC1 (chloromethylcyclobutane) + C[Si](C)(C)C(O)Cl: ΔH -110.9 kJ/mol
  broken: C-C in C[Si](C)(C)C(O)CC1CCC1 333.1, Cl-Cl in ClCl (chlorine) 242.0
  formed: C-Cl in ClCC1CCC1 (chloromethylcyclobutane) 353.2, C-Cl in C[Si](C)(C)C(O)Cl 332.8

C[Si](C)(C)C(O)CS(C)(=O)=O + N (ammonia) -> CS(N)(=O)=O + CC(O)[Si](C)(C)C: ΔH 11.1 kJ/mol
  broken: S-C in C[Si](C)(C)C(O)CS(C)(=O)=O 302.8, N-H in N (ammonia) 448.6
  formed: S-N in CS(N)(=O)=O 328.2, C-H in CC(O)[Si](C)(C)C 412.1

C[Si](C)(C)CC(O)O + CCl (chloromethane) -> CC(O)(O)C[Si](C)(C)C + Cl (hydrogen chloride): ΔH -51.8 kJ/mol
  broken: C-H in C[Si](C)(C)CC(O)O 400.4, C-Cl in CCl (chloromethane) 349.7
  formed: C-C in CC(O)(O)C[Si](C)(C)C 370.8, H-Cl in Cl (hydrogen chloride) 431.1